**Heats of reaction (computed, gas phase, 298.15 K, ±0.5 kcal/mol)**

{"reaction": "CS(=O)CSCCO + Cl -> CS(=O)CSCCCl + O", "heat_of_reaction_kcal_per_mol": -2.6}
{"reaction": "CS(=O)CSC(Cl)CCl + Cl -> CS(=O)CSCCCl + ClCl", "heat_of_reaction_kcal_per_mol": 27.1}
{"reaction": "CS(=O)C(Cl)SC[N+](=O)[O-] + Cl -> CS(=O)CSC[N+](=O)[O-] + ClCl", "heat_of_reaction_kcal_per_mol": 24.6}
{"reaction": "CS(=O)CSCN + 2 O -> CS(=O)CSC[N+](=O)[O-] + 3 [H][H]", "heat_of_reaction_kcal_per_mol": 108.9}
{"reaction": "CSC(Cl)B(O)O + Cl -> CSCB(O)O + ClCl", "heat_of_reaction_kcal_per_mol": 27.1}
{"reaction": "CS(=O)CB(O)O + O -> CSCB(O)O + OO", "heat_of_reaction_kcal_per_mol": 57.4}
{"reaction": "ClCSCCl + Cl -> CSCCl + ClCl", "heat_of_reaction_kcal_per_mol": 27.1}
{"reaction": "CS(=O)CCl + O -> CSCCl + OO", "heat_of_reaction_kcal_per_mol": 50.2}